Tautomers, computed (isolated molecules, 298.15 K, ±1.7 kJ/mol)

| tautomer A | tautomer B | ΔH (A to B) (kJ/mol) | ΔG (A to B) (kJ/mol) |
| --- | --- | --- | --- |
| CC#Cc1cc(Cl)[nH]n1 | CC#Cc1cc(Cl)n[nH]1 | -10 | -10 |